Electron affinities of radicals, calculated (gas phase, 298.15 K, from a machine-learned potential, ±2 kJ/mol)

| radical | anion | electron affinity (kJ/mol) |
| --- | --- | --- |
| C=Cc1cc([S])ccn1 | C=Cc1cc([S-])ccn1 | 280.7 |
| C=Cc1ccnc([S])c1 | C=Cc1ccnc([S-])c1 | 258.5 |
| CCc1cc([NH])ccn1 | CCc1cc([NH-])ccn1 | 216.5 |